# Proton affinities of CC=NC(=O)C[SiH3] (calculated, isolated molecules, 298.15 K, machine-learned potential, ±1.8 kJ/mol)

ion formed            atom  proton affinity (kJ/mol)
CC=[NH+]C(=O)C[SiH3]  N     904
CC=NC(=[OH+])C[SiH3]  O     870